## Bond dissociation enthalpy by substituent, calculated (isolated molecules, 298.15 K, from a machine-learned potential, ±0.5 kcal/mol)

substituent: molecule, product, bond dissociation enthalpy (kcal/mol)
H: CCNC(=O)c1ccccc1, CCNC(=O)c1cc[c]cc1 + [H], 112.8
carboxy: CC(NC(=O)c1ccccc1)C(=O)O, CC(NC(=O)c1cc[c]cc1)C(=O)O + [H], 112.9
fluoro: CC(F)NC(=O)c1ccccc1, CC(F)NC(=O)c1cc[c]cc1 + [H], 113.0
cyano: CC(C#N)NC(=O)c1ccccc1, CC(C#N)NC(=O)c1cc[c]cc1 + [H], 113.0
hydroxy: CC(O)NC(=O)c1ccccc1, CC(O)NC(=O)c1cc[c]cc1 + [H], 113.5